Calculated vibrations (isolated molecules, harmonic)

NCCC(=O)C(=O)CC(F)F, C6H9F2NO2

Vibrational wavenumbers, cm⁻¹: 28, 38, 70, 96, 108, 132, 194, 247, 276, 321, 363, 378, 468, 469, 541, 573, 599, 725, 805, 837, 898, 911, 922, 1007, 1042, 1074, 1094, 1111, 1144, 1161, 1230, 1249, 1264, 1320, 1352, 1378, 1403, 1422, 1438, 1463, 1483, 1525, 1659, 1764, 1771, 3018, 3068, 3074, 3090, 3120, 3133, 3140, 3499, 3592
Zero-point energy: 97.3 kcal/mol
Entropy at 298.15 K (vibrations below 60 cm^-1 counted as 60): 453.7 J/(mol K)
Rotational constants (GHz): 2.093, 0.542, 0.524

CC(=O)N[C@H]1CN(C(=O)C[C@H]2C[C@H]2O)CC[C@@H]2CCOC[C@@H]21, C16H26N2O4

Vibrational wavenumbers, cm⁻¹: 17, 40, 61, 75, 82, 95, 108, 122, 132, 150, 174, 183, 198, 234, 255, 273, 278, 302, 314, 334, 354, 400, 405, 433, 441, 458, 474, 501, 526, 540, 550, 591, 600, 615, 624, 666, 692, 705, 729, 765, 810, 828, 837, 844, 866, 868, 911, 924, 937, 951, 955, 962, 986, 1006, 1026, 1028, 1032, 1038, 1057, 1061, 1062, 1075, 1104, 1115, 1135, 1138, 1143, 1148, 1171, 1181, 1205, 1212, 1236, 1246, 1253, 1259, 1269, 1279, 1296, 1300, 1316, 1320, 1344, 1345, 1352, 1358, 1378, 1384, 1389, 1390, 1398, 1400, 1406, 1416, 1422, 1423, 1430, 1438, 1465, 1477, 1480, 1486, 1492, 1495, 1498, 1500, 1510, 1516, 1523, 1558, 1669, 1738, 2979, 2990, 3001, 3026, 3033, 3042, 3044, 3048, 3066, 3072, 3079, 3089, 3094, 3107, 3109, 3112, 3122, 3126, 3137, 3140, 3144, 3162, 3186, 3238, 3618, 3628
Zero-point energy: 264.4 kcal/mol
Entropy at 298.15 K (vibrations below 60 cm^-1 counted as 60): 615.5 J/(mol K)
Rotational constants (GHz): 0.623, 0.180, 0.160

CC(=O)N[C@H]1CN(C(=O)C[C@H]2C[C@@H]2O)CC[C@@H]2CCOC[C@@H]21, C16H26N2O4

Vibrational wavenumbers, cm⁻¹: 15, 35, 40, 41, 54, 62, 67, 86, 114, 126, 134, 163, 174, 224, 270, 278, 292, 303, 329, 345, 355, 375, 380, 394, 409, 434, 441, 446, 460, 485, 504, 535, 537, 580, 605, 620, 637, 694, 699, 777, 807, 821, 846, 854, 866, 898, 910, 924, 957, 961, 970, 971, 984, 1006, 1012, 1024, 1042, 1046, 1056, 1060, 1080, 1095, 1100, 1112, 1117, 1136, 1148, 1152, 1171, 1195, 1201, 1220, 1221, 1240, 1241, 1260, 1263, 1269, 1280, 1307, 1316, 1323, 1324, 1338, 1352, 1354, 1358, 1375, 1375, 1381, 1390, 1396, 1402, 1406, 1411, 1418, 1431, 1446, 1469, 1476, 1478, 1483, 1489, 1493, 1497, 1506, 1508, 1515, 1517, 1546, 1704, 1737, 2976, 2982, 2997, 3011, 3020, 3029, 3034, 3039, 3049, 3057, 3059, 3080, 3080, 3084, 3084, 3115, 3121, 3132, 3140, 3146, 3151, 3166, 3180, 3242, 3683, 3813
Zero-point energy: 263.1 kcal/mol
Entropy at 298.15 K (vibrations below 60 cm^-1 counted as 60): 645.0 J/(mol K)
Rotational constants (GHz): 0.429, 0.171, 0.137

CC(=O)N[C@H]1CN(C(=O)C[C@@H]2C[C@H]2O)CC[C@@H]2CCOC[C@@H]21, C16H26N2O4

Vibrational wavenumbers, cm⁻¹: 31, 50, 60, 68, 80, 89, 91, 109, 140, 151, 170, 183, 197, 222, 241, 259, 281, 298, 326, 333, 346, 365, 400, 418, 428, 438, 450, 466, 480, 512, 536, 550, 580, 584, 629, 636, 668, 695, 723, 784, 799, 815, 829, 865, 879, 890, 903, 922, 944, 955, 958, 967, 982, 1004, 1021, 1023, 1027, 1052, 1062, 1064, 1077, 1091, 1108, 1121, 1122, 1123, 1144, 1151, 1170, 1190, 1201, 1218, 1224, 1240, 1254, 1258, 1259, 1276, 1286, 1294, 1301, 1315, 1316, 1329, 1331, 1343, 1356, 1365, 1374, 1384, 1392, 1400, 1405, 1410, 1412, 1422, 1428, 1431, 1463, 1485, 1488, 1494, 1498, 1499, 1506, 1507, 1509, 1519, 1536, 1561, 1684, 1730, 2974, 2977, 2993, 3011, 3028, 3037, 3046, 3054, 3071, 3075, 3077, 3078, 3082, 3101, 3111, 3115, 3132, 3134, 3143, 3146, 3152, 3172, 3178, 3244, 3582, 3831
Zero-point energy: 263.9 kcal/mol
Entropy at 298.15 K (vibrations below 60 cm^-1 counted as 60): 624.1 J/(mol K)
Rotational constants (GHz): 0.390, 0.245, 0.196

Oc1cc2cccc(Cc3ccccc3)c2[nH]1, C15H13NO

Vibrational wavenumbers, cm⁻¹: 28, 34, 53, 141, 158, 170, 243, 268, 273, 306, 341, 356, 410, 438, 459, 497, 509, 528, 579, 589, 611, 629, 650, 665, 713, 728, 750, 753, 779, 800, 831, 864, 881, 896, 919, 947, 969, 991, 1007, 1018, 1026, 1048, 1050, 1078, 1100, 1168, 1173, 1178, 1195, 1199, 1205, 1226, 1247, 1262, 1312, 1331, 1344, 1369, 1370, 1395, 1471, 1479, 1490, 1525, 1532, 1543, 1619, 1631, 1642, 1653, 1670, 3027, 3073, 3167, 3171, 3173, 3184, 3186, 3195, 3200, 3207, 3252, 3641, 3861
Zero-point energy: 152.5 kcal/mol
Entropy at 298.15 K (vibrations below 60 cm^-1 counted as 60): 482.5 J/(mol K)
Rotational constants (GHz): 0.729, 0.382, 0.288

CC(=O)N[C@H]1CN(CO)S[C@H]1C(=O)c1onnc1/C(=N/O)[C@H](C)O, C12H17N5O6S

Vibrational wavenumbers, cm⁻¹: 16, 63, 67, 80, 86, 95, 108, 112, 128, 141, 152, 157, 162, 184, 194, 218, 221, 243, 248, 270, 286, 296, 314, 340, 358, 368, 413, 438, 455, 476, 484, 505, 528, 538, 550, 571, 584, 592, 597, 625, 665, 671, 686, 716, 760, 788, 798, 806, 828, 848, 880, 908, 920, 924, 957, 992, 1003, 1014, 1040, 1046, 1047, 1062, 1067, 1091, 1098, 1124, 1141, 1151, 1176, 1220, 1230, 1254, 1259, 1288, 1320, 1328, 1338, 1351, 1368, 1376, 1382, 1392, 1412, 1417, 1432, 1445, 1448, 1459, 1478, 1487, 1500, 1501, 1504, 1509, 1536, 1552, 1640, 1686, 1717, 1766, 3044, 3048, 3053, 3054, 3056, 3100, 3115, 3121, 3126, 3130, 3131, 3144, 3177, 3294, 3441, 3631, 3726
Zero-point energy: 197.9 kcal/mol
Entropy at 298.15 K (vibrations below 60 cm^-1 counted as 60): 656.8 J/(mol K)
Rotational constants (GHz): 0.281, 0.225, 0.198